A distorted molecule, calculated positions (Å) and forces (meV/Å, ±9). Atoms in the order of the SMILES, hydrogens last

# CC(=O)[C@H]1COC(=O)[C@@H]1CC(=O)O

Energy above the relaxed shape: 694 meV

| atom | x (Å) | y (Å) | z (Å) | Fx (meV/Å) | Fy (meV/Å) | Fz (meV/Å) |
| --- | --- | --- | --- | --- | --- | --- |
| C1 | 1.948 | -1.703 | -0.836 | -2049 | -2522 | 1235 |
| C2 | 1.444 | -0.406 | -0.414 | -301 | 2820 | -73 |
| O3 | 1.847 | 0.670 | -0.875 | -281 | -1623 | 476 |
| C4 | 0.359 | -0.348 | 0.673 | 35 | 727 | -671 |
| C5 | 0.974 | -0.009 | 2.024 | -1533 | -1670 | 634 |
| O6 | -0.108 | 0.621 | 2.780 | 1853 | -777 | 643 |
| C7 | -0.988 | 1.144 | 1.956 | -886 | -322 | -1183 |
| O8 | -1.972 | 1.698 | 2.328 | -688 | 660 | 281 |
| C9 | -0.628 | 0.824 | 0.519 | 1389 | 1106 | -738 |
| C10 | -1.833 | 0.616 | -0.378 | -398 | -3266 | 582 |
| C11 | -1.403 | 0.205 | -1.767 | -1259 | 5839 | 556 |
| O12 | -0.939 | -0.782 | -2.120 | 1784 | -5050 | -1042 |
| O13 | -1.471 | 1.284 | -2.629 | -1159 | 411 | 2404 |
| H14 | 2.152 | -2.369 | 0.048 | 120 | 738 | -710 |
| H15 | 1.127 | -2.267 | -1.357 | 480 | 669 | 359 |
| H16 | 2.742 | -1.640 | -1.490 | 1793 | 215 | -1121 |
| H17 | -0.179 | -1.277 | 0.704 | -238 | -503 | 156 |
| H18 | 1.274 | -0.936 | 2.547 | -69 | 783 | 4 |
| H19 | 1.765 | 0.671 | 1.921 | 1136 | 955 | -3 |
| H20 | -0.022 | 1.719 | 0.125 | -741 | -1154 | 505 |
| H21 | -2.472 | -0.258 | 0.014 | 1002 | 1140 | -389 |
| H22 | -2.470 | 1.441 | -0.388 | -776 | 1512 | -106 |
| H23 | -1.147 | 1.001 | -3.451 | 785 | -689 | -1797 |